# Isomers, computed (gas phase, 298.15 K, ±0.8 kJ/mol)

## C10H13F3O2

isomer	enthalpy above the lowest of these (kJ/mol)
C=C[C@@H](CC(=O)O)C[C@H](C=C)C(F)(F)F	0.0
C=C[C@@H](CC(=O)O)C[C@@H](C=C)C(F)(F)F	2.0

## C5H9NO3S

isomer	enthalpy above the lowest of these (kJ/mol)
COCC(=O)/N=C\[S@@](C)=O	0.0
COCC(=O)/N=C/[S@@](C)=O	10.2

## C5H5F3S

isomer	enthalpy above the lowest of these (kJ/mol)
FC(F)(F)/C=C/C=C/S	0.0
FC(F)(F)/C=C/C=C\S	2.2
FC(F)(F)/C=C\C=C\S	10.3
FC(F)(F)/C=C\C=C/S	13.2